## Isomers, calculated (gas phase, 298.15 K, machine-learned potential, ±0.2 kcal/mol)

### C12H17ClFN3O2S2

isomer                                                            enthalpy above the lowest of these (kcal/mol)
C/C(=N/c1nccs1)[C@@H]1C[C@@H](F)[C@@](Cl)(S(C)(=O)=O)[C@H](C)N1   1.4
C/C(=N/c1nccs1)[C@@H]1C[C@H](F)[C@@](Cl)(S(C)(=O)=O)[C@H](C)N1    0.0
C/C(=N/c1nccs1)[C@@H]1C[C@@H](F)[C@](Cl)(S(C)(=O)=O)[C@@H](C)N1   3.1
C/C(=N/c1nccs1)[C@@H]1C[C@@H](F)[C@@](Cl)(S(C)(=O)=O)[C@@H](C)N1  5.8

### C7H12O2

isomer            enthalpy above the lowest of these (kcal/mol)
OC/C(O)=C/C1CCC1  0.0
OC/C(O)=C\C1CCC1  1.8

### C11H16O2

isomer                   enthalpy above the lowest of these (kcal/mol)
C=CC/C=C\OCC(=C)CC(C)=O  0.0
C=CC/C=C/OCC(=C)CC(C)=O  0.0

### C3H6NO5P

isomer                 enthalpy above the lowest of these (kcal/mol)
NC(=O)/C=C\OP(=O)(O)O  0.0
NC(=O)/C=C/OP(=O)(O)O  4.4